Distorted molecules: computed positions (Å), relaxed positions (Å), forces (eV/Å, ±0.009) and work on the way back, half of force times distance (eV); atoms in the order of the SMILES, hydrogens last

**C=C/C=C(\C(=O)CCl)S(C)(=O)=O**

atom	x (Å)	y (Å)	z (Å)	x0 (Å)	y0 (Å)	z0 (Å)	Fx (eV/Å)	Fy (eV/Å)	Fz (eV/Å)	work (eV)
C1	0.352	-2.594	2.417	0.357	-2.626	2.527	-0.851	0.646	2.583	0.130
C2	-0.073	-1.355	1.741	-0.183	-1.547	1.942	-2.216	-6.838	13.769	2.162
C3	-0.006	-1.348	0.473	0.097	-1.254	0.553	2.029	3.172	-4.277	0.082
C4	-0.305	-0.106	0.037	-0.365	-0.208	-0.162	5.318	-5.377	-8.570	0.967
C5	-1.208	0.763	0.330	-1.348	0.785	0.369	-8.776	1.182	6.804	0.760
O6	-2.163	0.327	1.145	-2.212	0.444	1.146	1.724	0.759	-1.956	0.001
C7	-1.414	2.121	0.096	-1.234	2.242	-0.030	5.301	4.073	-6.286	1.120
Cl8	0.416	3.008	0.648	0.234	2.916	0.737	-1.976	-0.663	-0.112	0.205
S9	0.206	-0.298	-1.934	0.125	-0.135	-1.866	-7.819	16.457	5.826	1.856
C10	1.447	0.919	-1.891	1.560	0.892	-1.909	3.387	-0.472	-0.365	0.201
O11	0.386	-1.543	-2.309	0.536	-1.450	-2.257	2.638	-10.004	-3.144	-0.349
O12	-0.905	0.574	-2.460	-0.927	0.539	-2.573	1.535	-2.565	-0.418	0.052
H13	0.065	-2.788	3.685	0.162	-2.858	3.563	0.997	0.859	-4.062	0.266
H14	0.900	-3.508	1.995	0.997	-3.300	1.974	-0.797	1.725	0.187	0.139
H15	-0.867	-0.882	2.525	-0.839	-0.889	2.492	2.230	-0.174	-2.685	0.076
H16	0.849	-1.841	0.051	0.760	-1.942	0.038	-0.373	-0.913	-0.739	0.068
H17	-2.184	2.780	0.357	-2.089	2.779	0.364	-0.956	0.089	1.327	-0.041
H18	-1.149	2.359	-1.110	-1.145	2.369	-1.103	-1.078	-0.751	3.108	0.005
H19	1.336	2.098	-1.512	1.326	1.876	-1.516	-0.282	-3.842	-0.713	0.429
H20	1.742	0.835	-2.938	1.840	0.950	-2.960	0.303	0.863	-0.360	0.068
H21	2.258	0.255	-1.427	2.345	0.417	-1.329	-0.339	1.775	0.082	0.133

Sum of the work: 8.331 eV. Energy above the relaxed shape: 8.903 eV

**C#CC/C=C/c1cccc(C(F)F)c1**

atom	x (Å)	y (Å)	z (Å)	x0 (Å)	y0 (Å)	z0 (Å)	Fx (eV/Å)	Fy (eV/Å)	Fz (eV/Å)	work (eV)
C1	0.134	4.539	1.925	0.106	4.523	1.908	-2.120	-1.795	-2.868	0.068
C2	-0.521	3.985	1.028	-0.520	3.984	1.031	1.459	1.396	1.866	0.003
C3	-1.289	3.330	-0.059	-1.272	3.321	-0.031	1.583	-0.347	1.743	0.039
C4	-0.926	1.895	-0.232	-0.943	1.865	-0.217	0.733	-1.283	1.088	0.021
C5	-0.045	1.176	0.528	-0.044	1.187	0.501	-1.549	1.900	-1.791	0.034
C6	0.285	-0.199	0.338	0.288	-0.234	0.342	0.090	-2.311	-0.732	0.039
C7	0.961	-0.856	1.356	0.997	-0.879	1.357	0.673	-0.477	0.622	0.018
C8	1.294	-2.218	1.264	1.321	-2.227	1.261	0.379	0.375	0.917	0.002
C9	0.945	-2.930	0.144	0.948	-2.954	0.140	0.640	-1.912	0.765	0.022
C10	0.236	-2.333	-0.860	0.249	-2.319	-0.885	-0.067	-0.349	-1.548	0.016
C11	-0.099	-3.088	-2.126	-0.098	-3.087	-2.126	1.352	0.220	0.048	0.001
F12	-1.144	-2.528	-2.729	-1.168	-2.534	-2.755	-0.928	0.375	-0.564	0.017
F13	-0.403	-4.360	-1.856	-0.430	-4.369	-1.816	-0.438	-1.033	0.406	0.019
C14	-0.051	-1.015	-0.807	-0.074	-0.974	-0.789	-1.304	3.518	0.118	0.088
H15	0.665	5.014	2.690	0.651	5.009	2.679	0.365	0.307	0.505	-0.006
H16	-1.107	3.831	-0.964	-1.098	3.850	-0.972	0.198	0.839	-1.253	0.014
H17	-2.316	3.426	0.168	-2.341	3.422	0.173	-1.294	0.063	0.166	0.016
H18	-1.510	1.378	-0.967	-1.512	1.368	-0.993	-0.143	-0.192	-0.444	0.007
H19	0.471	1.704	1.289	0.484	1.710	1.290	0.431	0.294	0.705	0.004
H20	1.286	-0.327	2.257	1.289	-0.315	2.233	-0.282	0.001	-0.363	0.004
H21	1.833	-2.697	2.104	1.861	-2.711	2.062	-0.399	0.321	-0.724	0.007
H22	1.191	-3.997	0.058	1.192	-4.004	0.058	-0.088	0.561	0.108	-0.002
H23	0.720	-3.146	-2.861	0.717	-3.130	-2.850	-0.117	0.359	0.318	0.005
H24	-0.625	-0.501	-1.632	-0.602	-0.500	-1.604	0.822	-0.834	0.909	0.022

Sum of the work: 0.460 eV. Energy above the relaxed shape: 0.462 eV

**CC(C)(C)CC(=O)OC(=O)CCN**

atom	x (Å)	y (Å)	z (Å)	x0 (Å)	y0 (Å)	z0 (Å)	Fx (eV/Å)	Fy (eV/Å)	Fz (eV/Å)	work (eV)
C1	0.905	-1.958	3.202	0.958	-1.868	3.185	3.468	6.664	-0.852	0.399
C2	1.283	-1.194	1.861	1.213	-1.210	1.831	-1.906	2.099	1.144	0.033
C3	2.648	-0.621	1.819	2.584	-0.539	1.845	-12.335	15.551	-1.362	1.015
C4	1.387	-2.163	0.873	1.167	-2.272	0.735	-6.167	-5.155	-5.889	1.366
C5	0.088	-0.115	1.619	0.098	-0.163	1.618	1.208	-0.956	7.175	0.025
C6	0.065	0.445	0.411	0.160	0.497	0.271	4.942	7.366	-10.412	1.155
O7	0.948	1.308	-0.122	0.903	1.384	-0.045	-3.829	-4.187	3.581	0.065
O8	-0.856	0.008	-0.538	-0.717	-0.096	-0.598	0.414	-3.507	3.928	0.093
C9	-0.896	0.432	-1.748	-0.973	0.440	-1.861	-2.380	0.157	-6.799	0.476
O10	-0.980	-0.370	-2.826	-1.136	-0.331	-2.758	0.819	4.434	6.333	0.238
C11	-1.143	2.003	-1.702	-1.142	1.930	-1.953	10.201	-8.119	-16.513	2.374
C12	-1.991	2.399	-2.990	-1.918	2.318	-3.198	0.503	-0.744	-2.308	0.289
N13	-3.370	1.814	-2.923	-3.265	1.755	-3.154	1.085	-4.058	-3.097	0.534
H14	0.035	-2.411	3.056	-0.004	-2.380	3.197	-3.453	-1.943	0.086	0.043
H15	1.757	-2.481	3.322	1.735	-2.602	3.400	2.235	-2.867	0.718	0.177
H16	1.056	-1.140	3.947	0.963	-1.127	3.987	-1.229	-0.835	0.102	0.054
H17	2.565	0.049	2.604	2.643	0.210	2.637	1.173	1.570	1.926	0.204
H18	3.026	-0.077	1.018	2.799	-0.044	0.899	-0.345	0.781	-1.950	0.168
H19	3.138	-1.257	1.963	3.358	-1.285	2.026	13.260	-16.145	4.221	1.818
H20	0.177	-2.555	0.553	0.183	-2.741	0.681	2.682	0.268	1.391	0.072
H21	1.902	-3.107	1.048	1.905	-3.047	0.938	0.230	0.402	0.366	-0.008
H22	1.468	-1.907	-0.180	1.388	-1.849	-0.245	1.273	0.820	0.021	-0.028
H23	-0.810	-0.652	1.751	-0.873	-0.642	1.733	-1.094	-0.653	0.475	0.027
H24	0.135	0.764	2.479	0.202	0.623	2.367	0.105	-2.270	-2.161	0.285
H25	-1.681	2.387	-1.177	-1.655	2.277	-1.056	-9.479	7.105	12.891	0.266
H26	-0.151	2.357	-2.051	-0.148	2.376	-1.950	-0.565	0.597	1.454	0.078
H27	-2.101	3.525	-3.212	-2.004	3.404	-3.214	0.427	-1.555	0.952	0.114
H28	-1.474	1.942	-3.905	-1.348	2.019	-4.083	-0.393	0.945	1.183	-0.094
H29	-3.146	0.615	-3.516	-3.225	0.770	-3.383	-0.824	3.987	2.654	0.518
H30	-3.832	2.144	-3.789	-3.849	2.191	-3.852	-0.022	0.249	0.743	-0.017

Sum of the work: 11.738 eV. Energy above the relaxed shape: 11.502 eV